## Geometry, computed (isolated molecules, Å, at the energy minimum)

### C[C@@H]([C@H]1NC[C@@H]1NN)[C@H]1CCCS1, C9H19N3S

32
C9H19N3S
C -0.705 1.271 -1.605
C -0.792 0.057 -0.682
C 0.172 -1.066 -1.068
N 0.114 -1.542 -2.470
C 1.388 -0.863 -2.798
C 1.661 -0.671 -1.297
N 2.668 -1.586 -0.804
N 2.729 -1.669 0.618
C -0.556 0.471 0.769
C -1.495 1.553 1.293
C -1.420 1.500 2.811
C -1.629 0.042 3.200
S -0.779 -0.943 1.921
H -0.804 0.981 -2.650
H -1.500 1.982 -1.387
H 0.248 1.791 -1.489
H -1.806 -0.356 -0.741
H 0.041 -1.891 -0.361
H -0.693 -1.231 -2.993
H 1.282 0.079 -3.339
H 2.106 -1.496 -3.318
H 1.935 0.336 -0.982
H 2.465 -2.519 -1.139
H 1.808 -1.567 1.041
H 3.300 -0.900 0.941
H 0.477 0.818 0.868
H -1.215 2.533 0.907
H -2.514 1.334 0.961
H -2.161 2.144 3.285
H -0.431 1.828 3.138
H -1.209 -0.200 4.173
H -2.686 -0.219 3.198

Rotational constants (GHz): 1.128, 0.469, 0.384

### CC(C)(C)/C=C\[C@@H](O)C(F)F, C8H14F2O

25
C8H14F2O
C -0.243 1.902 1.957
C 0.345 0.966 0.896
C 0.259 1.659 -0.461
C 1.815 0.695 1.235
C -0.401 -0.345 0.986
C -0.784 -1.224 0.054
C -0.532 -1.159 -1.428
O 0.845 -1.252 -1.771
C -1.268 -2.265 -2.156
F -2.603 -2.166 -1.936
F -0.870 -3.478 -1.679
H -0.182 1.455 2.951
H -1.290 2.122 1.747
H 0.307 2.843 1.974
H 0.767 1.091 -1.238
H -0.778 1.824 -0.754
H 0.743 2.635 -0.393
H 1.910 0.204 2.204
H 2.369 1.634 1.274
H 2.270 0.057 0.478
H -0.631 -0.629 2.010
H -1.296 -2.115 0.398
H -0.880 -0.219 -1.853
H 1.213 -1.985 -1.270
H -1.084 -2.251 -3.228

Rotational constants (GHz): 2.136, 0.543, 0.515

### CN[C@@]1(Cl)CSC[C@@H]1CO[C@@H]1CC[C@H]2NCC[C@@H]2C1, C14H25ClN2OS

44
C14H25ClN2OS
C -0.641 1.652 5.515
N -0.187 1.412 4.151
C -0.607 2.337 3.172
Cl -2.476 2.319 2.976
C -0.233 3.772 3.523
S -0.218 4.718 1.972
C -0.345 3.245 0.911
C -0.002 2.057 1.796
C -0.399 0.734 1.174
O 0.327 0.607 -0.029
C -0.081 -0.490 -0.835
C 0.393 -1.825 -0.260
C 0.073 -3.001 -1.188
C 0.666 -2.714 -2.551
N 0.338 -3.663 -3.607
C 0.569 -2.968 -4.896
C 0.644 -1.466 -4.545
C 0.113 -1.419 -3.118
C 0.468 -0.242 -2.233
H -1.727 1.750 5.586
H -0.315 0.823 6.137
H -0.181 2.560 5.900
H -0.409 0.470 3.864
H -0.938 4.217 4.219
H 0.764 3.763 3.964
H -1.359 3.158 0.524
H 0.353 3.333 0.084
H 1.078 2.045 1.964
H -1.475 0.716 0.973
H -0.165 -0.094 1.854
H -1.179 -0.497 -0.887
H -0.059 -1.992 0.718
H 1.474 -1.755 -0.108
H 0.470 -3.927 -0.767
H -1.007 -3.130 -1.295
H 1.756 -2.584 -2.431
H 0.888 -4.508 -3.541
H 1.489 -3.299 -5.383
H -0.258 -3.179 -5.573
H 1.680 -1.121 -4.558
H 0.077 -0.849 -5.240
H -0.977 -1.531 -3.148
H 1.554 -0.128 -2.170
H 0.060 0.694 -2.616

Rotational constants (GHz): 0.738, 0.116, 0.107

### CSc1nnn([C@@H](O)c2ncn(CC(=O)[C@@H]3CCCN3)n2)n1, C11H16N8O2S

38
C11H16N8O2S
C -2.411 -3.642 3.241
S -1.475 -2.122 2.990
C -2.291 -1.534 1.573
N -3.326 -2.150 0.952
N -3.632 -1.382 -0.070
N -2.798 -0.368 -0.031
C -2.824 0.722 -1.013
O -3.228 1.906 -0.425
C -1.466 0.830 -1.637
N -0.961 -0.080 -2.504
C 0.247 0.400 -2.734
N 0.450 1.531 -2.035
C 1.634 2.369 -1.996
C 2.857 1.516 -1.663
O 3.669 1.266 -2.524
C 3.023 0.976 -0.248
C 2.727 -0.542 -0.183
C 1.365 -0.619 0.502
C 1.411 0.548 1.473
N 2.099 1.596 0.701
N -0.656 1.823 -1.321
N -1.934 -0.403 0.975
H -1.972 -4.111 4.117
H -3.457 -3.418 3.422
H -2.315 -4.295 2.380
H -3.566 0.406 -1.742
H -2.437 2.370 -0.124
H 0.995 -0.024 -3.383
H 1.794 2.834 -2.966
H 1.455 3.110 -1.224
H 4.073 1.157 -0.008
H 2.760 -1.010 -1.164
H 3.485 -1.021 0.436
H 0.555 -0.474 -0.210
H 1.198 -1.570 1.005
H 1.967 0.266 2.374
H 0.417 0.882 1.763
H 2.568 2.258 1.300

Rotational constants (GHz): 0.422, 0.191, 0.149

### C#Cc1cccnc1C(=O)OC, C9H7NO2

19
C9H7NO2
C 1.349 0.802 -2.905
C 1.064 0.136 -1.941
C 0.803 -0.694 -0.809
C 1.504 -1.894 -0.659
C 1.265 -2.685 0.450
C 0.340 -2.247 1.392
N -0.328 -1.101 1.281
C -0.108 -0.350 0.202
C -0.931 0.899 0.088
O -1.404 1.295 -0.947
O -1.078 1.505 1.266
C -1.897 2.679 1.220
H 1.567 1.403 -3.753
H 2.222 -2.184 -1.412
H 1.785 -3.621 0.590
H 0.128 -2.837 2.274
H -2.901 2.423 0.895
H -1.474 3.408 0.533
H -1.906 3.063 2.233

Rotational constants (GHz): 1.379, 0.836, 0.543

### C[C@@H]1[C@@H](CC(=O)c2cncs2)[C@@H]1OC(=O)[C@@H]1CCCN1, C14H18N2O3S

38
C14H18N2O3S
C -2.920 0.820 -2.207
C -2.661 0.534 -0.753
C -1.799 1.477 0.053
C -2.110 1.901 1.474
C -2.657 0.773 2.322
O -3.843 0.496 2.316
C -1.714 -0.002 3.140
C -0.342 0.052 3.199
N 0.251 -0.839 4.049
C -0.666 -1.565 4.632
S -2.287 -1.234 4.194
C -1.306 0.109 -0.284
O -0.294 -0.010 -1.265
C 0.948 0.270 -0.826
O 1.196 0.621 0.301
C 1.969 0.089 -1.930
C 2.068 -1.402 -2.349
C 3.549 -1.746 -2.158
C 3.979 -0.767 -1.079
N 3.313 0.463 -1.512
H -3.743 1.526 -2.314
H -3.182 -0.091 -2.743
H -2.039 1.246 -2.683
H -3.478 0.072 -0.212
H -1.337 2.258 -0.539
H -1.209 2.312 1.929
H -2.878 2.675 1.462
H 0.276 0.706 2.603
H -0.435 -2.333 5.354
H -1.221 -0.633 0.497
H 1.639 0.708 -2.766
H 1.446 -2.016 -1.698
H 1.722 -1.554 -3.367
H 3.702 -2.786 -1.877
H 4.108 -1.545 -3.071
H 3.632 -1.110 -0.096
H 5.056 -0.619 -1.035
H 3.268 1.140 -0.761

Rotational constants (GHz): 0.450, 0.191, 0.149